Proton affinities, calculated (gas phase, 298.15 K, ±2 kJ/mol):

**COC1(C)CCCC1**

| ion formed | atom | proton affinity (kJ/mol) |
| --- | --- | --- |
| C[OH+]C1(C)CCCC1 | O | 846 |

**COC1(C)CCCSC1**

| ion formed | atom | proton affinity (kJ/mol) |
| --- | --- | --- |
| COC1(C)CCC[SH+]C1 | S | 885 |
| C[OH+]C1(C)CCCSC1 | O | 876 |